Reaction enthalpies from bond strengths (computed, gas phase, 298.15 K, bond dissociation enthalpies in kcal/mol, machine-learned potential, ±0.5 kcal/mol):

CC(Cl)OC(F)(F)F + hydrogen peroxide, OO → OC(F)(F)F + CC(Cl)OO; broken C-O in CC(Cl)OC(F)(F)F 101.1, O-O in hydrogen peroxide, OO 50.1; formed C-O in OC(F)(F)F 114.6, O-O in CC(Cl)OO 45.4; ΔH 151.2 - 160.0 = -8.8 kcal/mol